Deprotonation enthalpies, computed (isolated molecules, 298.15 K, from a machine-learned potential, ±0.03 eV)

CN=C(Cc1ccc(Cl)cc1)S(C)=O:

ion formed: atom, deprotonation enthalpy (eV)
[CH2-]S(=O)C(Cc1ccc(Cl)cc1)=NC: C, 15.702

CN=C(Cc1ccc(N)cc1)c1ccc(F)cc1:

CN=C(Cc1ccc([NH-])cc1)c1ccc(F)cc1: N, 15.657